Reaction enthalpies from bond strengths, computed (gas phase, 298.15 K, bond dissociation enthalpies in kcal/mol, ±0.6 kcal/mol)

O=C(CO)N=CCCl + hydrogen bromide, Br → O=C(Br)CO + N=CCCl; broken C-N in O=C(CO)N=CCCl 79.0, Br-H in hydrogen bromide, Br 87.2; formed C-Br in O=C(Br)CO 69.8, N-H in N=CCCl 91.5; ΔH 166.2 - 161.3 = 4.9 kcal/mol

O=C(CO)N=Cc1ccc([N+](=O)[O-])cc1 + ammonia, N → NC(=O)CO + N=Cc1ccc([N+](=O)[O-])cc1; broken C-N in O=C(CO)N=Cc1ccc([N+](=O)[O-])cc1 80.7, N-H in ammonia, N 107.2; formed C-N in NC(=O)CO 101.0, N-H in N=Cc1ccc([N+](=O)[O-])cc1 92.3; ΔH 187.9 - 193.3 = -5.4 kcal/mol

O=C(COc1ccccc1)N=CF + chloromethane, CCl → anisole, COc1ccccc1 + O=C(CCl)N=CF; broken O-C in O=C(COc1ccccc1)N=CF 59.7, C-Cl in chloromethane, CCl 83.6; formed O-C in anisole, COc1ccccc1 65.0, C-Cl in O=C(CCl)N=CF 75.4; ΔH 143.3 - 140.4 = 2.9 kcal/mol